## Deprotonation enthalpies, computed (isolated molecules, 298.15 K, from a machine-learned potential, ±0.5 kcal/mol)

### CC(C)(CCl)S(C)(=O)=O

| ion formed | atom | deprotonation enthalpy (kcal/mol) |
| --- | --- | --- |
| [CH2-]S(=O)(=O)C(C)(C)CCl | C | 357.4 |

### CC(C)(CF)C(=O)O

| ion formed | atom | deprotonation enthalpy (kcal/mol) |
| --- | --- | --- |
| CC(C)(CF)C(=O)[O-] | O | 337.8 |